Computed conformers (gas phase, atoms numbered as in the SMILES, hydrogens last, from a machine-learned potential, ±0.1 kcal/mol)

C[S@@](=O)/C=C/C=C\C=C/CC#N:

| conformer | shape | energy above the lowest (kcal/mol) |
| --- | --- | --- |
| 1 | C1-S2-C4-C5 -118°; C4-C5-C6-C7 -179°; C6-C7-C8-C9 -177°; C8-C9-C10-C11 -127° | 0.00 |
| 2 | C1-S2-C4-C5 -119°; C4-C5-C6-C7 -179°; C6-C7-C8-C9 178°; C8-C9-C10-C11 122° | 0.05 |
| 3 | C1-S2-C4-C5 -119°; C4-C5-C6-C7 -180°; C6-C7-C8-C9 179°; C8-C9-C10-C11 95° | 0.25 |
| 4 | C1-S2-C4-C5 -123°; C4-C5-C6-C7 -169°; C6-C7-C8-C9 50°; C8-C9-C10-C11 134° | 0.53 |
| 5 | C1-S2-C4-C5 114°; C4-C5-C6-C7 171°; C6-C7-C8-C9 -57°; C8-C9-C10-C11 117° | 1.80 |

C[S@@](=O)/C=C/C=C\C=C\CC#N:

| conformer | shape | energy above the lowest (kcal/mol) |
| --- | --- | --- |
| 1 | C1-S2-C4-C5 -118°; C4-C5-C6-C7 -179°; C6-C7-C8-C9 -178°; C8-C9-C10-C11 127° | 0.00 |
| 2 | C1-S2-C4-C5 -118°; C4-C5-C6-C7 -179°; C6-C7-C8-C9 -180°; C8-C9-C10-C11 -123° | 0.06 |
| 3 | C1-S2-C4-C5 118°; C4-C5-C6-C7 178°; C6-C7-C8-C9 -180°; C8-C9-C10-C11 0° | 1.23 |
| 4 | C1-S2-C4-C5 -121°; C4-C5-C6-C7 -172°; C6-C7-C8-C9 40°; C8-C9-C10-C11 -1° | 1.99 |

C[S@@](=O)\C=C/C=C\C=C/CC#N:

| conformer | shape | energy above the lowest (kcal/mol) |
| --- | --- | --- |
| 1 | C1-S2-C4-C5 -122°; C4-C5-C6-C7 178°; C6-C7-C8-C9 180°; C8-C9-C10-C11 124° | 0.00 |
| 2 | C1-S2-C4-C5 -123°; C4-C5-C6-C7 178°; C6-C7-C8-C9 -179°; C8-C9-C10-C11 -127° | 0.04 |
| 3 | C1-S2-C4-C5 115°; C4-C5-C6-C7 -176°; C6-C7-C8-C9 -180°; C8-C9-C10-C11 -118° | 0.14 |
| 4 | C1-S2-C4-C5 114°; C4-C5-C6-C7 -175°; C6-C7-C8-C9 177°; C8-C9-C10-C11 130° | 0.29 |

O=C(F)CC1CCC1:

| conformer | shape | energy above the lowest (kcal/mol) |
| --- | --- | --- |
| 1 | O1-C2-C4-C5 4°; C2-C4-C5-C6 69° | 0.00 |
| 2 | O1-C2-C4-C5 114°; C2-C4-C5-C6 -66° | 0.63 |
| 3 | O1-C2-C4-C5 2°; C2-C4-C5-C6 172° | 0.74 |
| 4 | O1-C2-C4-C5 108°; C2-C4-C5-C6 -69° | 1.30 |
| 5 | O1-C2-C4-C5 88°; C2-C4-C5-C6 52° | 1.34 |

17
O=C(F)CC1CCC1 conformer 1, 0.00 kcal/mol
O 2.585 -0.184 -1.237
C 2.333 0.682 -0.471
F 3.323 1.464 0.020
C 1.006 1.090 0.084
C -0.115 0.190 -0.375
C -0.163 -1.267 0.136
C -1.700 -1.135 0.206
C -1.518 0.398 0.235
H 0.840 2.130 -0.209
H 1.092 1.093 1.173
H -0.174 0.195 -1.464
H 0.270 -1.338 1.135
H 0.269 -2.038 -0.496
H -2.164 -1.458 -0.725
H -2.216 -1.602 1.041
H -2.227 1.016 -0.312
H -1.442 0.763 1.260

17
O=C(F)CC1CCC1 conformer 2, 0.63 kcal/mol
O -2.947 1.208 -0.853
C -1.826 1.532 -0.664
F -1.202 2.355 -1.544
C -0.902 1.143 0.445
C 0.271 0.324 -0.069
C 0.000 -1.081 -0.654
C 1.308 -1.553 0.020
C 1.197 -0.341 0.972
H -1.480 0.570 1.167
H -0.539 2.054 0.923
H 0.861 0.913 -0.771
H -0.091 -1.177 -1.733
H -0.872 -1.532 -0.179
H 2.157 -1.450 -0.652
H 1.321 -2.545 0.463
H 2.106 0.183 1.255
H 0.638 -0.602 1.871

17
O=C(F)CC1CCC1 conformer 3, 0.74 kcal/mol
O 0.874 -1.476 -2.324
C -0.191 -1.549 -1.817
F -1.221 -2.131 -2.477
C -0.626 -1.077 -0.466
C 0.486 -0.374 0.287
C -0.019 0.286 1.593
C -0.153 1.623 0.828
C 0.779 1.043 -0.261
H -1.488 -0.421 -0.610
H -0.997 -1.948 0.079
H 1.344 -1.037 0.378
H 0.770 0.332 2.341
H -0.914 -0.133 2.050
H -1.165 1.780 0.457
H 0.172 2.525 1.338
H 1.817 1.324 -0.094
H 0.531 1.232 -1.303

17
O=C(F)CC1CCC1 conformer 4, 1.30 kcal/mol
O -3.030 -0.650 0.182
C -2.033 -1.215 -0.111
F -1.856 -2.508 0.255
C -0.833 -0.697 -0.834
C 0.352 -0.546 0.117
C 0.161 0.599 1.144
C 0.956 1.532 0.201
C 1.498 0.276 -0.518
H -1.102 0.263 -1.270
H -0.577 -1.394 -1.633
H 0.621 -1.519 0.523
H -0.861 0.878 1.392
H 0.707 0.398 2.064
H 1.683 2.198 0.656
H 0.299 2.118 -0.439
H 1.549 0.294 -1.606
H 2.467 -0.026 -0.124

Cc1c(C(N)=O)nnc(CN)c1Cl:

| conformer | shape | energy above the lowest (kcal/mol) |
| --- | --- | --- |
| 1 | C2-C3-C4-N5 178°; C3-C4-N5-H17 2°; N8-C9-C10-N11 0°; C9-C10-N11-H21 -57° | 0.00 |
| 2 | C2-C3-C4-N5 176°; C3-C4-N5-H17 4°; N8-C9-C10-N11 18°; C9-C10-N11-H21 -161° | 0.95 |
| 3 | C2-C3-C4-N5 179°; C3-C4-N5-H17 179°; N8-C9-C10-N11 -18°; C9-C10-N11-H21 38° | 1.28 |
| 4 | C2-C3-C4-N5 177°; C3-C4-N5-H17 3°; N8-C9-C10-N11 108°; C9-C10-N11-H21 80° | 1.61 |
| 5 | C2-C3-C4-N5 -178°; C3-C4-N5-H17 -179°; N8-C9-C10-N11 109°; C9-C10-N11-H21 80° | 1.89 |